Reaction enthalpies from bond strengths (computed, isolated molecules, 298.15 K, bond dissociation enthalpies in kJ/mol, machine-learned potential, ±3 kJ/mol)

C=CCNC(=O)c1cccc(OC)c1 + OO → C=CCNO + COc1cccc(C(=O)O)c1; broken N-C in C=CCNC(=O)c1cccc(OC)c1 404, O-O in OO 210; formed N-O in C=CCNO 264, C-O in COc1cccc(C(=O)O)c1 458; ΔH 614 - 722 = -108 kJ/mol